## Bonds broken and formed (calculated, gas phase, 298.15 K, bond dissociation enthalpies in kcal/mol, from a machine-learned potential, ±0.5 kcal/mol)

CN(C)CS(=O)(=O)NCCO + F → OCCF + CN(C)CS(N)(=O)=O: ΔH 9.4 kcal/mol
  broken: C-N in CN(C)CS(=O)(=O)NCCO 93.3, F-H in F 136.3
  formed: C-F in OCCF 113.8, N-H in CN(C)CS(N)(=O)=O 106.4